## Calculated bond dissociation enthalpy by substituent (isolated molecules, 298.15 K, ±0.5 kcal/mol)

substituent: molecule | product | bond dissociation enthalpy (kcal/mol)
dimethylamino: CN(C)c1ccc2ccc(Cl)nc2c1 | CN(C)c1[c]cc2ccc(Cl)nc2c1 + [H] | 111.2
tert-butyl: CC(C)(C)c1ccc2ccc(Cl)nc2c1 | CC(C)(C)c1[c]cc2ccc(Cl)nc2c1 + [H] | 111.7
cyclopropyl: Clc1ccc2ccc(C3CC3)cc2n1 | Clc1ccc2c[c]c(C3CC3)cc2n1 + [H] | 112.3
isopropyl: CC(C)c1ccc2ccc(Cl)nc2c1 | CC(C)c1[c]cc2ccc(Cl)nc2c1 + [H] | 112.4
vinyl: C=Cc1ccc2ccc(Cl)nc2c1 | C=Cc1[c]cc2ccc(Cl)nc2c1 + [H] | 112.5
carbamoyl: NC(=O)c1ccc2ccc(Cl)nc2c1 | NC(=O)c1[c]cc2ccc(Cl)nc2c1 + [H] | 112.6
phenyl: Clc1ccc2ccc(-c3ccccc3)cc2n1 | Clc1ccc2c[c]c(-c3ccccc3)cc2n1 + [H] | 112.9
ethyl: CCc1ccc2ccc(Cl)nc2c1 | CCc1[c]cc2ccc(Cl)nc2c1 + [H] | 112.9
methyl: Cc1ccc2ccc(Cl)nc2c1 | Cc1[c]cc2ccc(Cl)nc2c1 + [H] | 113.0
H: Clc1ccc2ccccc2n1 | Clc1ccc2c[c]ccc2n1 + [H] | 113.2
benzyl: Clc1ccc2ccc(Cc3ccccc3)cc2n1 | Clc1ccc2c[c]c(Cc3ccccc3)cc2n1 + [H] | 113.3
aminomethyl: NCc1ccc2ccc(Cl)nc2c1 | NCc1[c]cc2ccc(Cl)nc2c1 + [H] | 113.3
acetamido: CC(=O)Nc1ccc2ccc(Cl)nc2c1 | CC(=O)Nc1[c]cc2ccc(Cl)nc2c1 + [H] | 113.4
amino: Nc1ccc2ccc(Cl)nc2c1 | Nc1[c]cc2ccc(Cl)nc2c1 + [H] | 113.5
mercapto: Sc1ccc2ccc(Cl)nc2c1 | Sc1[c]cc2ccc(Cl)nc2c1 + [H] | 113.6
acetyl: CC(=O)c1ccc2ccc(Cl)nc2c1 | CC(=O)c1[c]cc2ccc(Cl)nc2c1 + [H] | 113.7
methylthio: CSc1ccc2ccc(Cl)nc2c1 | CSc1[c]cc2ccc(Cl)nc2c1 + [H] | 113.8
hydroxymethyl: OCc1ccc2ccc(Cl)nc2c1 | OCc1[c]cc2ccc(Cl)nc2c1 + [H] | 114.0
acetoxy: CC(=O)Oc1ccc2ccc(Cl)nc2c1 | CC(=O)Oc1[c]cc2ccc(Cl)nc2c1 + [H] | 114.2
ethynyl: C#Cc1ccc2ccc(Cl)nc2c1 | C#Cc1[c]cc2ccc(Cl)nc2c1 + [H] | 114.5
hydroxy: Oc1ccc2ccc(Cl)nc2c1 | Oc1[c]cc2ccc(Cl)nc2c1 + [H] | 114.6
bromo: Clc1ccc2ccc(Br)cc2n1 | Clc1ccc2c[c]c(Br)cc2n1 + [H] | 114.6
trifluoromethyl: FC(F)(F)c1ccc2ccc(Cl)nc2c1 | FC(F)(F)c1[c]cc2ccc(Cl)nc2c1 + [H] | 114.7
methoxycarbonyl: COC(=O)c1ccc2ccc(Cl)nc2c1 | COC(=O)c1[c]cc2ccc(Cl)nc2c1 + [H] | 114.7
methoxy: COc1ccc2ccc(Cl)nc2c1 | COc1[c]cc2ccc(Cl)nc2c1 + [H] | 114.8
carboxy: O=C(O)c1ccc2ccc(Cl)nc2c1 | O=C(O)c1[c]cc2ccc(Cl)nc2c1 + [H] | 114.9
methylsulfonyl: CS(=O)(=O)c1ccc2ccc(Cl)nc2c1 | CS(=O)(=O)c1[c]cc2ccc(Cl)nc2c1 + [H] | 114.9
chloro: Clc1ccc2ccc(Cl)nc2c1 | Clc1[c]cc2ccc(Cl)nc2c1 + [H] | 115.0
cyano: N#Cc1ccc2ccc(Cl)nc2c1 | N#Cc1[c]cc2ccc(Cl)nc2c1 + [H] | 115.1
formyl: O=Cc1ccc2ccc(Cl)nc2c1 | O=Cc1[c]cc2ccc(Cl)nc2c1 + [H] | 115.2
fluoro: Fc1ccc2ccc(Cl)nc2c1 | Fc1[c]cc2ccc(Cl)nc2c1 + [H] | 115.6
nitro: O=[N+]([O-])c1ccc2ccc(Cl)nc2c1 | O=[N+]([O-])c1[c]cc2ccc(Cl)nc2c1 + [H] | 116.0

isopropyl: CC#Cc1cccc(CC(C)C)c1 | CC#Cc1[c]ccc(CC(C)C)c1 + [H] | 114.0
4-pyridyl: CC#Cc1cccc(Cc2ccncc2)c1 | CC#Cc1[c]ccc(Cc2ccncc2)c1 + [H] | 114.0
propynyl: CC#CCc1cccc(C#CC)c1 | CC#CCc1cc[c]c(C#CC)c1 + [H] | 114.0
H: CC#Cc1cccc(C)c1 | CC#Cc1[c]ccc(C)c1 + [H] | 114.0
4-chlorophenyl: CC#Cc1cccc(Cc2ccc(Cl)cc2)c1 | CC#Cc1[c]ccc(Cc2ccc(Cl)cc2)c1 + [H] | 114.0
chloro: CC#Cc1cccc(CCl)c1 | CC#Cc1[c]ccc(CCl)c1 + [H] | 114.1
carbamoyl: CC#Cc1cccc(CC(N)=O)c1 | CC#Cc1[c]ccc(CC(N)=O)c1 + [H] | 114.2

methoxycarbonyl: COC(=O)CNS(=O)(=O)CS(C)(=O)=O | COC(=O)CNS(=O)(=O)[CH]S(C)(=O)=O + [H] | 99.1
acetyl: CC(=O)CNS(=O)(=O)CS(C)(=O)=O | CC(=O)CNS(=O)(=O)[CH]S(C)(=O)=O + [H] | 100.0
acetamido: CC(=O)NCNS(=O)(=O)CS(C)(=O)=O | CC(=O)NCNS(=O)(=O)[CH]S(C)(=O)=O + [H] | 100.6
ethynyl: C#CCNS(=O)(=O)CS(C)(=O)=O | C#CCNS(=O)(=O)[CH]S(C)(=O)=O + [H] | 100.7
hydroxy: CS(=O)(=O)CS(=O)(=O)NCO | CS(=O)(=O)[CH]S(=O)(=O)NCO + [H] | 101.3
carbamoyl: CS(=O)(=O)CS(=O)(=O)NCC(N)=O | CS(=O)(=O)[CH]S(=O)(=O)NCC(N)=O + [H] | 101.5
vinyl: C=CCNS(=O)(=O)CS(C)(=O)=O | C=CCNS(=O)(=O)[CH]S(C)(=O)=O + [H] | 101.5
carboxy: CS(=O)(=O)CS(=O)(=O)NCC(=O)O | CS(=O)(=O)[CH]S(=O)(=O)NCC(=O)O + [H] | 101.6
dimethylamino: CN(C)CNS(=O)(=O)CS(C)(=O)=O | CN(C)CNS(=O)(=O)[CH]S(C)(=O)=O + [H] | 101.8
mercapto: CS(=O)(=O)CS(=O)(=O)NCS | CS(=O)(=O)[CH]S(=O)(=O)NCS + [H] | 101.9
cyclopropyl: CS(=O)(=O)CS(=O)(=O)NCC1CC1 | CS(=O)(=O)[CH]S(=O)(=O)NCC1CC1 + [H] | 102.1
isopropyl: CC(C)CNS(=O)(=O)CS(C)(=O)=O | CC(C)CNS(=O)(=O)[CH]S(C)(=O)=O + [H] | 102.2
formyl: CS(=O)(=O)CS(=O)(=O)NCC=O | CS(=O)(=O)[CH]S(=O)(=O)NCC=O + [H] | 102.6
amino: CS(=O)(=O)CS(=O)(=O)NCN | CS(=O)(=O)[CH]S(=O)(=O)NCN + [H] | 102.7
phenyl: CS(=O)(=O)CS(=O)(=O)NCc1ccccc1 | CS(=O)(=O)[CH]S(=O)(=O)NCc1ccccc1 + [H] | 102.7
tert-butyl: CC(C)(C)CNS(=O)(=O)CS(C)(=O)=O | CC(C)(C)CNS(=O)(=O)[CH]S(C)(=O)=O + [H] | 102.7
methylthio: CSCNS(=O)(=O)CS(C)(=O)=O | CSCNS(=O)(=O)[CH]S(C)(=O)=O + [H] | 102.7
aminomethyl: CS(=O)(=O)CS(=O)(=O)NCCN | CS(=O)(=O)[CH]S(=O)(=O)NCCN + [H] | 102.8
ethyl: CCCNS(=O)(=O)CS(C)(=O)=O | CCCNS(=O)(=O)[CH]S(C)(=O)=O + [H] | 102.8
H: CNS(=O)(=O)CS(C)(=O)=O | CNS(=O)(=O)[CH]S(C)(=O)=O + [H] | 102.9
benzyl: CS(=O)(=O)CS(=O)(=O)NCCc1ccccc1 | CS(=O)(=O)[CH]S(=O)(=O)NCCc1ccccc1 + [H] | 102.9
methyl: CCNS(=O)(=O)CS(C)(=O)=O | CCNS(=O)(=O)[CH]S(C)(=O)=O + [H] | 102.9
trifluoromethyl: CS(=O)(=O)CS(=O)(=O)NCC(F)(F)F | CS(=O)(=O)[CH]S(=O)(=O)NCC(F)(F)F + [H] | 103.0
methylsulfonyl: CS(=O)(=O)CNS(=O)(=O)CS(C)(=O)=O | CS(=O)(=O)[CH]S(=O)(=O)NCS(C)(=O)=O + [H] | 103.0
bromo: CS(=O)(=O)CS(=O)(=O)NCBr | CS(=O)(=O)[CH]S(=O)(=O)NCBr + [H] | 103.0
hydroxymethyl: CS(=O)(=O)CS(=O)(=O)NCCO | CS(=O)(=O)[CH]S(=O)(=O)NCCO + [H] | 103.0
acetoxy: CC(=O)OCNS(=O)(=O)CS(C)(=O)=O | CC(=O)OCNS(=O)(=O)[CH]S(C)(=O)=O + [H] | 103.2
chloro: CS(=O)(=O)CS(=O)(=O)NCCl | CS(=O)(=O)[CH]S(=O)(=O)NCCl + [H] | 103.3
nitro: CS(=O)(=O)CS(=O)(=O)NC[N+](=O)[O-] | CS(=O)(=O)[CH]S(=O)(=O)NC[N+](=O)[O-] + [H] | 103.4
methoxy: COCNS(=O)(=O)CS(C)(=O)=O | COCNS(=O)(=O)[CH]S(C)(=O)=O + [H] | 103.7
cyano: CS(=O)(=O)CS(=O)(=O)NCC#N | CS(=O)(=O)[CH]S(=O)(=O)NCC#N + [H] | 103.7
fluoro: CS(=O)(=O)CS(=O)(=O)NCF | CS(=O)(=O)[CH]S(=O)(=O)NCF + [H] | 104.0